Computed positions (Å), a relaxed molecule. Atoms in the order of the SMILES, hydrogens last

**N[C@@H](CB(O)O)C(=O)O**

17
N[C@@H](CB(O)O)C(=O)O
N -0.38 -1.51 -1.78
C -0.48 -0.66 -0.61
C 0.91 -0.40 -0.01
B 0.89 0.14 1.48
O 0.07 -0.49 2.36
O 1.70 1.13 1.95
C -1.19 0.65 -0.89
O -1.66 0.98 -1.94
O -1.22 1.45 0.20
H -1.30 -1.63 -2.19
H 0.18 -1.05 -2.48
H -1.08 -1.18 0.15
H 1.43 -1.35 -0.01
H 1.47 0.26 -0.68
H 0.14 -0.11 3.24
H 2.24 1.53 1.27
H -1.69 2.25 -0.06